## Acidities (calculated, isolated molecules, 298.15 K, ±0.5 kcal/mol)

### CS(=O)(=O)C1=CC(=O)C=CC1=O

ion formed: atom | deprotonation enthalpy (kcal/mol)
[CH2-]S(=O)(=O)C1=CC(=O)C=CC1=O: C | 350.6

### N#CCC1=CC(=O)C=CC1=O

N#C[CH-]C1=CC(=O)C=CC1=O: C | 325.7

### NC(=O)C1=CC(=O)C=CC1=O

[NH-]C(=O)C1=CC(=O)C=CC1=O: N | 351.6

### NC1=CC(=O)C=CC1=O

[NH-]C1=CC(=O)C=CC1=O: N | 342.3